Computed reaction enthalpies from bond strengths (gas phase, 298.15 K, bond dissociation enthalpies in kcal/mol, machine-learned potential, ±0.5 kcal/mol):

COc1cocc1N + OO -> COc1cocc1O + NO: ΔH -19.8 kcal/mol
  broken: C-N in COc1cocc1N 108.2, O-O in OO 50.1
  formed: C-O in COc1cocc1O 114.5, N-O in NO 63.6